Reaction enthalpies from bond strengths (computed, gas phase, 298.15 K, bond dissociation enthalpies in kJ/mol, ±1.9 kJ/mol)

C#CCCC(=S)CC + Cl (hydrogen chloride) → C#CCCCl + CCC=S: ΔH 46.3 kJ/mol
  broken: C-C in C#CCCC(=S)CC 351.2, Cl-H in Cl (hydrogen chloride) 431.1
  formed: C-Cl in C#CCCCl 356.3, C-H in CCC=S 379.7

C=C(C)C(C)=S + Br (hydrogen bromide) → CBr (bromomethane) + C=CC(C)=S: ΔH 32.7 kJ/mol
  broken: C-C in C=C(C)C(C)=S 361.1, Br-H in Br (hydrogen bromide) 364.7
  formed: C-Br in CBr (bromomethane) 293.5, C-H in C=CC(C)=S 399.6